**Isomers, computed (gas phase, 298.15 K)**

C6H11BrFNO (±0.8 kJ/mol):

isomer: relative enthalpy (kJ/mol)
- CO[C@H]1CN[C@@H](F)[C@@H](Br)C1: 0
- CO[C@H]1CN[C@@H](F)[C@H](Br)C1: 9
- CO[C@H]1CN[C@H](F)[C@@H](Br)C1: 12
- CO[C@H]1CN[C@H](F)[C@H](Br)C1: 16

C15H13ClS (±3 kJ/mol):

- S=C(CCc1ccccc1)c1ccc(Cl)cc1: 0
- CS/C=C\c1cccc(-c2ccc(Cl)cc2)c1: 4
- CSc1cccc(/C=C/c2ccc(Cl)cc2)c1: 4
- Clc1ccc([C@H]2CCC=C2c2cccs2)cc1: 6
- Clc1ccc(/C=C/[C@H]2C[C@H]2c2cccs2)cc1: 105